# Computed reaction enthalpies from bond strengths (isolated molecules, 298.15 K, bond dissociation enthalpies in kcal/mol, from a machine-learned potential, ±0.6 kcal/mol)

CC(=O)OCOC(=O)C(O)[N+](=O)[O-] + Cl -> CC(=O)OCCl + O=C(O)C(O)[N+](=O)[O-]; broken C-O in CC(=O)OCOC(=O)C(O)[N+](=O)[O-] 94.9, Cl-H in Cl 103.0; formed C-Cl in CC(=O)OCCl 80.9, O-H in O=C(O)C(O)[N+](=O)[O-] 113.5; ΔH 197.9 - 194.4 = 3.5 kcal/mol